## Calculated bonds broken and formed (gas phase, 298.15 K, bond dissociation enthalpies in kJ/mol, from a machine-learned potential, ±1.9 kJ/mol)

COC(CN)N=O + hydrogen ([H][H]) → methylamine (CN) + COCN=O; broken C-C in COC(CN)N=O 227.5, H-H in hydrogen ([H][H]) 435.4; formed C-H in methylamine (CN) 387.8, C-H in COCN=O 287.4; ΔH 662.9 - 675.2 = -12.3 kJ/mol

COCC(CC#N)N=O + hydrogen ([H][H]) → dimethyl ether (COC) + N#CCCN=O; broken C-C in COCC(CC#N)N=O 240.0, H-H in hydrogen ([H][H]) 435.4; formed C-H in dimethyl ether (COC) 402.0, C-H in N#CCCN=O 297.9; ΔH 675.4 - 699.9 = -24.5 kJ/mol